# Calculated reaction enthalpies from bond strengths (isolated molecules, 298.15 K, bond dissociation enthalpies in kcal/mol, from a machine-learned potential, ±0.5 kcal/mol)

Fc1c[nH]cn1 + chlorine, ClCl -> hydrogen chloride, Cl + Fc1c[nH]c(Cl)n1: ΔH -26.6 kcal/mol
  broken: H-C in Fc1c[nH]cn1 117.8, Cl-Cl in chlorine, ClCl 57.8
  formed: H-Cl in hydrogen chloride, Cl 103.0, C-Cl in Fc1c[nH]c(Cl)n1 99.2